Calculated tautomeric equilibria (gas phase, 298.15 K, machine-learned potential, ±0.018 eV):

| tautomer A | tautomer B | ΔH (A to B) (eV) | ΔG (A to B) (eV) |
| --- | --- | --- | --- |
| C=C(C)C1=C(O)C(c2ccco2)CC1 | C=C(C)C1CCC(c2ccco2)C1=O | -0.210 | -0.221 |
| CC(C)=C1CCC(c2ccco2)C1=O | C=C(C)C1CCC(c2ccco2)C1=O | 0.191 | 0.231 |
| CC(C)=C1CCC(c2ccco2)=C1O | C=C(C)C1CCC(c2ccco2)C1=O | 0.125 | 0.162 |
| C=C(C)C1CCC(c2ccco2)=C1O | C=C(C)C1CCC(c2ccco2)C1=O | -0.095 | -0.094 |
| COCC(O)=CC1CC1 | COCC(=O)CC1CC1 | -0.295 | -0.305 |
| COC=C(O)CC1CC1 | COCC(=O)CC1CC1 | -0.294 | -0.290 |
| [O-][N+](O)=CCCBr | O=[N+]([O-])CCCBr | -0.481 | -0.474 |
| C=C(O)NCCOO | CC(=O)NCCOO | -1.274 | -1.225 |
| CC(O)=NCCOO | CC(=O)NCCOO | -0.711 | -0.713 |
| C#CCC=NC(=O)C=C(O)O | C#CCC=NC(=O)CC(=O)O | -0.275 | -0.273 |
| C#CCC=NC(O)=CC(=O)O | C#CCC=NC(=O)CC(=O)O | -0.033 | -0.035 |
| OC(O)=C1CCC1O | O=C(O)C1CCC1O | -1.127 | -1.098 |
| O=NC=C1N=CNN1 | ON=Cc1ncn[nH]1 | -1.757 | -1.748 |
| ON=C=C1N=CNN1 | ON=Cc1ncn[nH]1 | -2.556 | -2.495 |
| ON=Cc1nnc[nH]1 | ON=Cc1ncn[nH]1 | -0.222 | -0.218 |
| ON=Cc1nc[nH]n1 | ON=Cc1ncn[nH]1 | -0.152 | -0.160 |
| CC(O)=NCOC(O)=C(N)F | CC(=O)NCOC(=O)C(N)F | -1.987 | -2.002 |
| CC(O)=NCOC(O)C(=N)F | CC(=O)NCOC(=O)C(N)F | -1.308 | -1.343 |
| CC(=O)NCOC(O)C(=N)F | CC(=O)NCOC(=O)C(N)F | -0.829 | -0.850 |
| C=C(O)NCOC(O)C(=N)F | CC(=O)NCOC(=O)C(N)F | -1.831 | -1.875 |
| NC=C(O)CC(F)(F)F | NCC(=O)CC(F)(F)F | -0.198 | -0.226 |
| N=CC(O)CC(F)(F)F | NCC(=O)CC(F)(F)F | -0.373 | -0.395 |
| NCC(O)=CC(F)(F)F | NCC(=O)CC(F)(F)F | -0.322 | -0.364 |
| CC(O)=C1CCC1S | CC(=O)C1CCC1S | -0.410 | -0.428 |
| C=C(O)C1CCC1S | CC(=O)C1CCC1S | -0.492 | -0.512 |
| OC=C1CCCC1C=Cc1cccnn1 | O=CC1CCCC1C=Cc1cccnn1 | -0.262 | -0.287 |
| O=C1CCC(Br)=N1 | Oc1ccc(Br)[nH]1 | 0.334 | 0.328 |
| O=C1CC=C(Br)N1 | Oc1ccc(Br)[nH]1 | 0.381 | 0.375 |
| OC1=CCC(Br)=N1 | Oc1ccc(Br)[nH]1 | -0.219 | -0.241 |
| OC1=NC(Br)=CC1 | Oc1ccc(Br)[nH]1 | -0.067 | -0.096 |